Computed positions (Å), a relaxed molecule. Atoms in the order of the SMILES, hydrogens last

**C=CO[C@@H](/C=C/[C@H]1CO1)OC**

23
C=CO[C@@H](/C=C/[C@H]1CO1)OC
C -0.368 -3.043 1.898
C -0.303 -1.971 1.114
O -1.157 -0.919 1.288
C -1.068 0.097 0.295
C 0.288 0.731 0.280
C 1.008 0.927 -0.823
C 2.337 1.573 -0.810
C 2.490 3.005 -0.522
O 2.828 2.017 0.451
O -1.374 -0.386 -0.971
C -2.701 -0.880 -1.062
H 0.329 -3.851 1.748
H -1.100 -3.114 2.688
H 0.413 -1.869 0.310
H -1.827 0.816 0.620
H 0.675 1.036 1.243
H 0.627 0.605 -1.783
H 3.093 1.113 -1.439
H 3.329 3.550 -0.932
H 1.599 3.578 -0.296
H -2.870 -1.126 -2.105
H -3.418 -0.118 -0.746
H -2.831 -1.768 -0.446

Bonds of each atom but hydrogen, with their lengths:
C1: C2 1.330, H12 1.078, H13 1.079
C2: C1 1.330, O3 1.366, H14 1.081
O3: C2 1.366, C4 1.423
C4: O3 1.423, C5 1.497, O10 1.389, H15 1.095
C5: C4 1.497, C6 1.332, H16 1.082
C6: C5 1.332, C7 1.478, H17 1.082
C7: C6 1.478, C8 1.469, O9 1.424, H18 1.086
C8: C7 1.469, O9 1.427, H19 1.081, H20 1.083
O9: C7 1.424, C8 1.427
O10: C4 1.389, C11 1.419
C11: O10 1.419, H21 1.085, H22 1.093, H23 1.089

Angles: C1–C2–O3 121°, C2–O3–C4 115°, O3–C4–C5 111°, O3–C4–O10 112°, C5–C4–O10 110°, C4–C5–C6 124°, C5–C6–C7 123°, C6–C7–C8 121°, C6–C7–O9 117°, C8–C7–O9 59°, C7–C8–O9 59°, C7–O9–C8 62°, C4–O10–C11 113°

C4 [C@@H]: H15, C5, O10 clockwise seen from O3
C5=C6 E: C4 and C7 on opposite sides